Bond dissociation enthalpies (computed, gas phase, 298.15 K, machine-learned potential, ±0.019 eV)

**CC#CC=CCBr**

| bond | radicals formed | bond dissociation enthalpy (eV) |
| --- | --- | --- |
| C-C | methyl radical, [CH3] + [C]#CC=CCBr | 5.382 |
| C-C | [C]#CC + [CH]=CCBr | 6.033 |
| C-C | [CH]=CC#CC + [CH2]Br | 4.491 |
| C-Br | [CH2]C=CC#CC + bromine atom, [Br] | 2.272 |
| C-H | [CH2]C#CC=CCBr + hydrogen atom, [H] | 3.800 |
| C-H | CC#C[C]=CCBr + hydrogen atom, [H] | 4.418 |
| C-H | CC#CC=[C]CBr + hydrogen atom, [H] | 4.752 |
| C-H | CC#CC=C[CH]Br + hydrogen atom, [H] | 3.559 |

**CC#CC=CCS**

| bond | radicals formed | bond dissociation enthalpy (eV) |
| --- | --- | --- |
| C-C | methyl radical, [CH3] + [C]#CC=CCS | 5.322 |
| C-C | [C]#CC + [CH]=CCS | 6.026 |
| C-C | [CH]=CC#CC + [CH2]S | 4.247 |
| C-S | [CH2]C=CC#CC + sulfanyl radical, [SH] | 2.461 |
| C-H | [CH2]C#CC=CCS + hydrogen atom, [H] | 3.796 |
| C-H | CC#C[C]=CCS + hydrogen atom, [H] | 4.415 |
| C-H | CC#CC=[C]CS + hydrogen atom, [H] | 4.787 |
| C-H | CC#CC=C[CH]S + hydrogen atom, [H] | 3.439 |
| S-H | CC#CC=CC[S] + hydrogen atom, [H] | 3.806 |

**CC#CCC=CBr**

| bond | radicals formed | bond dissociation enthalpy (eV) |
| --- | --- | --- |
| C-C | methyl radical, [CH3] + [C]#CCC=CBr | 5.464 |
| C-C | [C]#CC + [CH2]C=CBr | 4.683 |
| C-C | [CH2]C#CC + [CH]=CBr | 3.831 |
| C-Br | [CH]=CCC#CC + bromine atom, [Br] | 3.523 |
| C-H | [CH2]C#CCC=CBr + hydrogen atom, [H] | 3.955 |
| C-H | CC#C[CH]C=CBr + hydrogen atom, [H] | 3.346 |
| C-H | CC#CC[C]=CBr + hydrogen atom, [H] | 4.695 |
| C-H | CC#CCC=[C]Br + hydrogen atom, [H] | 4.739 |

**CC(=O)C=CCC(C)C**

| bond | radicals formed | bond dissociation enthalpy (eV) |
| --- | --- | --- |
| C-C | methyl radical, [CH3] + CC(C)CC=C[C]=O | 3.640 |
| C-C | acetyl radical, C[C]=O + [CH]=CCC(C)C | 4.199 |
| C-C | [CH]=CC(C)=O + [CH2]C(C)C | 4.413 |
| C-C | [CH2]C=CC(C)=O + isopropyl radical, C[CH]C | 3.088 |
| C-C | C[CH]CC=CC(C)=O + methyl radical, [CH3] | 3.856 |
| C-H | [CH2]C(=O)C=CCC(C)C + hydrogen atom, [H] | 4.195 |
| C-H | CC(=O)[C]=CCC(C)C + hydrogen atom, [H] | 4.755 |
| C-H | CC(=O)C=[C]CC(C)C + hydrogen atom, [H] | 4.654 |
| C-H | CC(=O)C=C[CH]C(C)C + hydrogen atom, [H] | 3.620 |
| C-H | C[C](C)CC=CC(C)=O + hydrogen atom, [H] | 4.216 |
| C-H | [CH2]C(C)CC=CC(C)=O + hydrogen atom, [H] | 4.414 |

**CC(=O)C=CCC(N)=O**

| bond | radicals formed | bond dissociation enthalpy (eV) |
| --- | --- | --- |
| C-C | methyl radical, [CH3] + NC(=O)CC=C[C]=O | 3.740 |
| C-C | acetyl radical, C[C]=O + [CH]=CCC(N)=O | 4.257 |
| C-C | [CH]=CC(C)=O + [CH2]C(N)=O | 4.298 |
| C-C | [CH2]C=CC(C)=O + N[C]=O | 3.091 |
| C-N | CC(=O)C=CC[C]=O + amino radical, [NH2] | 4.365 |
| C-H | [CH2]C(=O)C=CCC(N)=O + hydrogen atom, [H] | 4.155 |
| C-H | CC(=O)[C]=CCC(N)=O + hydrogen atom, [H] | 4.714 |
| C-H | CC(=O)C=[C]CC(N)=O + hydrogen atom, [H] | 4.645 |
| C-H | CC(=O)C=C[CH]C(N)=O + hydrogen atom, [H] | 3.556 |
| N-H | CC(=O)C=CCC([NH])=O + hydrogen atom, [H] | 4.939 |

**CC(=O)C=CCO**

| bond | radicals formed | bond dissociation enthalpy (eV) |
| --- | --- | --- |
| C-C | methyl radical, [CH3] + O=[C]C=CCO | 3.647 |
| C-C | acetyl radical, C[C]=O + [CH]=CCO | 4.167 |
| C-C | [CH]=CC(C)=O + [CH2]O | 4.224 |
| C-O | [CH2]C=CC(C)=O + hydroxyl radical, [OH] | 3.306 |
| C-H | [CH2]C(=O)C=CCO + hydrogen atom, [H] | 4.171 |
| C-H | CC(=O)[C]=CCO + hydrogen atom, [H] | 4.724 |
| C-H | CC(=O)C=[C]CO + hydrogen atom, [H] | 4.605 |
| C-H | CC(=O)C=C[CH]O + hydrogen atom, [H] | 3.300 |
| O-H | CC(=O)C=CC[O] + hydrogen atom, [H] | 4.569 |